Calculated geometry (gas phase, Å, at the energy minimum)

**N#Cc1nccc(F)n1, C5H2FN3**

11
N#Cc1nccc(F)n1
N 0.3253 -0.0047 3.7036
C 0.2256 -0.0087 2.5518
C 0.1042 -0.0179 1.1093
N 0.5647 -1.0943 0.4867
C 0.4419 -1.0798 -0.8467
C -0.1230 -0.0219 -1.5341
C -0.5572 1.0310 -0.7409
F -1.1094 2.0836 -1.3152
N -0.4610 1.0650 0.5634
H 0.8118 -1.9495 -1.3710
H -0.2229 -0.0027 -2.6069

Rotational constants (GHz): 3.545, 1.285, 0.943

**CS[C@H]1CNC[C@@]1(SC)S(=O)(=O)Nc1ccncn1, C10H16N4O2S3**

35
CS[C@H]1CNC[C@@]1(SC)S(=O)(=O)Nc1ccncn1
C -0.7904 2.5697 1.5372
S -0.2704 0.8782 1.8659
C 1.1506 0.7273 0.7731
C 1.8619 -0.6174 1.0558
N 2.1556 -1.1778 -0.2738
C 2.2034 -0.0532 -1.2031
C 0.9839 0.7680 -0.7719
S 1.0187 2.4780 -1.3568
C 1.5156 2.3020 -3.0829
S -0.5407 -0.0088 -1.4217
O -1.6785 0.7833 -1.0935
O -0.2410 -0.3051 -2.7863
N -0.6730 -1.4490 -0.6396
C -1.5350 -1.7723 0.4076
C -2.8495 -1.3168 0.5048
C -3.5643 -1.7697 1.5948
N -3.0654 -2.6154 2.5081
C -1.8154 -3.0015 2.2882
N -1.0153 -2.6247 1.2894
H -1.2200 2.6530 0.5427
H -1.5476 2.8027 2.2826
H 0.0449 3.2579 1.6543
H 1.8294 1.5513 0.9997
H 2.7612 -0.4325 1.6465
H 1.2183 -1.3027 1.6080
H 3.0085 -1.7182 -0.2818
H 2.1407 -0.3896 -2.2344
H 3.0871 0.5858 -1.0777
H 0.7986 1.7042 -3.6362
H 2.5143 1.8812 -3.1660
H 1.5274 3.3174 -3.4733
H 0.2338 -1.9165 -0.5864
H -3.2727 -0.6422 -0.2191
H -4.5871 -1.4506 1.7466
H -1.3879 -3.6960 2.9991

Rotational constants (GHz): 0.536, 0.240, 0.233